Conformers of NS(=O)(=O)CN([C@@H]1[C@@H](C(=O)O)C[C@@H]1Cl)[C@@H]1CC[C@H]1CO (computed, isolated molecules, atoms numbered as in the SMILES, hydrogens last, from a machine-learned potential, ±0.4 kJ/mol):

conformer  shape                                                                                                                          relative energy (kJ/mol)
1          H21-N1-S2-O3 151°; N1-S2-C5-N6 61°; S2-C5-N6-C7 60°; C5-N6-C7-C8 -123°; C7-C8-C9-O10 -86°; hydrogen bond N1-H···O10 2.02 Å     0.00
2          H21-N1-S2-O3 148°; N1-S2-C5-N6 53°; S2-C5-N6-C7 -102°; C5-N6-C7-C8 -136°; C7-C8-C9-O10 25°                                     1.74
3          H21-N1-S2-O3 -103°; N1-S2-C5-N6 156°; S2-C5-N6-C7 -74°; C5-N6-C7-C8 -35°; C7-C8-C9-O10 -106°; hydrogen bond N1-H···O10 2.17 Å  2.51
4          H21-N1-S2-O3 103°; N1-S2-C5-N6 -55°; S2-C5-N6-C7 122°; C5-N6-C7-C8 -49°; C7-C8-C9-O10 -15°                                     9.05
5          H21-N1-S2-O3 -3°; N1-S2-C5-N6 -180°; S2-C5-N6-C7 66°; C5-N6-C7-C8 154°; C7-C8-C9-O10 31°                                       13.36